**Geometry (calculated, gas phase, Å, at the energy minimum)**

N#CC[C@@H]1N[C@@H]1c1ccncc1, C9H9N3:

Rotational constants (GHz): 1.419, 0.754, 0.587

21
N#CC[C@@H]1N[C@@H]1c1ccncc1 C9H9N3
H 1.953 0.294 -1.302
N 0.211 1.580 -1.631
C -0.038 -2.666 0.808
H -2.780 -2.284 -0.874
C -1.111 -0.937 -0.986
H 0.363 -3.367 1.529
C 0.718 -1.574 0.404
H 0.783 2.007 -2.349
H -1.105 1.387 0.620
C 0.172 -0.682 -0.517
C -0.238 2.019 0.802
N -1.271 -2.923 0.363
C -1.782 -2.063 -0.520
H -1.571 -0.268 -1.697
H 1.651 2.458 -0.235
H -0.578 3.054 0.837
H 1.707 -1.416 0.812
C 0.348 1.665 2.096
N 0.849 1.377 3.097
C 0.950 0.507 -0.953
C 0.770 1.832 -0.305

N#Cc1ccc([C@@H]2N[C@@H]2B(O)O)cc1, C9H9BN2O2:

Rotational constants (GHz): 1.394, 0.384, 0.361

23
N#Cc1ccc([C@@H]2N[C@@H]2B(O)O)cc1 C9H9BN2O2
C -0.679 0.355 0.194
C 1.156 2.239 1.113
H -1.978 -2.108 -1.895
N -1.645 -1.968 0.277
H 0.574 -2.470 0.426
H 1.189 1.099 2.930
C -1.665 -0.638 -0.316
H -2.584 -2.337 0.348
C 0.771 1.181 1.937
C -1.249 -1.811 -1.151
C -0.144 0.246 1.474
N 2.862 3.994 1.966
C -0.291 1.417 -0.624
H 0.928 3.177 -0.806
O 0.753 -1.981 -2.681
C 2.101 3.208 1.585
C 0.622 2.357 -0.173
H -0.698 1.499 -1.623
O 1.092 -2.411 -0.385
H -2.636 -0.223 -0.560
H 1.695 -2.162 -2.721
H -0.447 -0.580 2.102
B 0.272 -2.085 -1.415

N#Cc1ccc([C@@H]2N[C@H]2C(=O)O)cc1, C10H8N2O2:

Rotational constants (GHz): 2.373, 0.276, 0.270

22
N#Cc1ccc([C@@H]2N[C@H]2C(=O)O)cc1 C10H8N2O2
H -2.116 -1.492 -1.875
H 0.690 2.937 2.078
C 0.471 1.904 1.853
H -0.347 -1.797 1.078
C 1.250 1.285 4.091
H -0.244 2.305 -0.124
C -0.871 -0.154 -1.002
C -0.101 -0.768 1.300
H 0.778 -1.578 -1.494
H 0.604 -1.171 3.288
C 0.712 0.920 2.813
H -1.378 0.636 -1.543
H 0.831 -0.782 -4.862
O 0.978 -0.954 -3.924
N -1.368 -1.509 -1.187
C -0.053 1.543 0.621
O -1.251 -0.667 -3.913
C -0.222 -0.895 -3.327
N 1.683 1.579 5.124
C 0.423 -0.418 2.535
C -0.133 -1.133 -1.866
C -0.338 0.209 0.334

N#Cc1ccc([C@@H]2N[C@@H]2C2CCC2)cc1, C13H14N2:

Rotational constants (GHz): 1.127, 0.323, 0.289

29
N#Cc1ccc([C@@H]2N[C@@H]2C2CCC2)cc1 C13H14N2
C -2.825 1.267 -0.810
C 1.257 -0.851 0.757
C -0.455 1.441 -0.363
N 2.016 1.485 0.151
H 0.308 -1.387 2.649
C 1.467 0.569 1.160
C 0.299 -1.715 1.608
H -0.732 -1.810 1.273
C 1.261 -2.904 1.393
H 0.977 -0.900 -0.295
N -4.488 0.467 -3.790
H -1.019 0.635 -3.614
H 0.455 2.505 1.296
H -3.851 1.320 -0.476
H 1.808 0.705 2.182
H 0.842 1.080 -2.020
C -3.621 0.684 -3.054
C -1.781 1.513 0.067
H 1.427 -3.582 2.227
C 0.638 1.683 0.614
C -2.547 0.947 -2.141
C 2.370 -1.883 1.057
H -1.995 1.759 1.099
H 2.627 2.168 0.579
H 3.071 -2.121 0.261
H 0.979 -3.482 0.515
C -1.225 0.879 -2.582
H 2.926 -1.599 1.951
C -0.187 1.126 -1.694

N#Cc1ccc([C@@H]2N[C@H]2C2CCC2)cc1, C13H14N2:

Rotational constants (GHz): 1.869, 0.230, 0.222

29
N#Cc1ccc([C@@H]2N[C@H]2C2CCC2)cc1 C13H14N2
C -3.669 -0.328 0.554
H 3.583 -0.641 -0.663
C -5.186 -1.811 -0.669
C 1.040 0.302 -0.420
N 0.558 1.162 -1.504
H 4.214 1.017 -0.655
C -3.953 -1.084 -0.584
C -1.844 -0.435 -1.549
C 2.225 0.697 0.397
H 4.459 0.906 1.836
N -6.180 -2.402 -0.735
H 4.647 -0.839 1.594
C 4.019 0.021 1.378
H -2.252 0.955 1.514
H -3.271 -1.714 -2.519
C -2.471 0.368 0.632
H 1.055 2.047 -1.481
C -3.038 -1.133 -1.639
H -1.133 -0.452 -2.363
H 2.160 -1.110 1.615
H 0.976 -0.755 -0.663
C -1.547 0.316 -0.412
H 2.192 1.772 0.599
H -4.383 -0.290 1.364
C 2.513 -0.082 1.702
C 3.636 0.287 -0.094
H 2.153 0.340 2.637
H -0.250 1.857 0.412
C -0.252 1.025 -0.283

N#Cc1ccc([C@@H]2N[C@@H]2CCO)cc1, C11H12N2O:

Rotational constants (GHz): 1.503, 0.348, 0.313

26
N#Cc1ccc([C@@H]2N[C@@H]2CCO)cc1 C11H12N2O
C -0.559 -1.084 -0.603
C -1.100 0.929 0.808
H -0.274 2.940 1.032
H -0.700 -0.835 2.772
H -0.706 -0.486 -1.491
N 0.661 -5.683 0.247
C -0.180 2.042 0.432
C -0.196 -2.419 -0.713
H 1.334 0.771 -0.412
H -1.747 1.131 1.654
C -0.014 -3.187 0.438
C -0.737 -0.502 0.651
C 0.359 -4.567 0.330
H -0.059 -3.215 2.585
H 1.101 3.677 -1.292
H 2.379 2.578 -1.808
H -0.315 1.918 -2.145
C 1.176 1.826 -0.186
H -2.103 2.371 -0.246
H 1.938 2.125 0.537
O 0.555 2.099 -2.523
H -0.055 -2.871 -1.684
C -0.557 -1.279 1.796
C 1.345 2.623 -1.472
N -1.351 1.713 -0.407
C -0.197 -2.614 1.699